# Torsional profiles (computed, gas phase, the rest relaxed at each angle, atoms numbered as in the SMILES, hydrogens last, ±0.004 eV)

## O=C=CC(=O)O

C2-C3-C4-O5 angle (degrees)	torsional energy (eV)
-150	0.068
-120	0.260
-90	0.466
-60	0.277
-30	0.089
0	0.017
30	0.089
60	0.277
90	0.466
120	0.260
150	0.068
180	0.000

## C#CC[C@@H]1N[C@@H]1C#CC

C2-C3-C4-N5 angle (degrees)	torsional energy (eV)
-150	0.094
-120	0.087
-90	0.016
-60	0.017
-30	0.064
0	0.045
30	0.065
60	0.179
90	0.280
120	0.166
150	0.016
180	0.015

## N#C[C@@H](Cl)CO

C2-C3-C5-O6 angle (degrees)	torsional energy (eV)
-150	0.156
-120	0.311
-90	0.182
-60	0.066
-30	0.161
0	0.287
30	0.184
60	0.092
90	0.176
120	0.228
150	0.078
180	0.000

## CC(=O)[C@@H]1C=COC1

C1-C2-C4-C5 angle (degrees)	torsional energy (eV)
-150	0.110
-120	0.082
-90	0.021
-60	0.000
-30	0.023
0	0.058
30	0.035
60	0.028
90	0.036
120	0.098
150	0.108
180	0.099

## N#CC/C=C/C(F)F

C2-C3-C4-C5 angle (degrees)	torsional energy (eV)
-150	0.078
-120	0.048
-90	0.087
-60	0.118
-30	0.045
0	0.000
30	0.045
60	0.118
90	0.087
120	0.048
150	0.078
180	0.125